## Acidities of CSc1cccc(S)c1, calculated (gas phase, 298.15 K, ±0.02 eV)

| ion formed | atom | deprotonation enthalpy (eV) |
| --- | --- | --- |
| CSc1cccc([S-])c1 | S | 14.604 |